Bonds broken and formed, calculated (isolated molecules, 298.15 K, bond dissociation enthalpies in kJ/mol, ±1.8 kJ/mol):

C#COC(C)=O + C → CC(C)=O + C#CO: ΔH 33 kJ/mol
  broken: C-O in C#COC(C)=O 249, C-H in C 438
  formed: C-C in CC(C)=O 352, O-H in C#CO 302

C#CP(C)C + S → CS + C#CPC: ΔH 45 kJ/mol
  broken: C-P in C#CP(C)C 295, S-H in S 380
  formed: C-S in CS 311, P-H in C#CPC 319